Bond strengths (calculated, isolated molecules, 298.15 K, some bonds left out, ±2 kJ/mol)

**CC(=O)ON1CCOC(F)C1**

bond: radicals formed; bond dissociation enthalpy (kJ/mol)
- C-C: methyl radical, [CH3] + O=[C]ON1CCOC(F)C1; 386
- C-O: acetyl radical, C[C]=O + [O]N1CCOC(F)C1; 279
- N-O: CC([O])=O + FC1C[N]CCO1; 224
- C-F: CC(=O)ON1C[CH]OCC1 + fluorine atom, [F]; 489
- C-H: [CH2]C(=O)ON1CCOC(F)C1 + hydrogen atom, [H]; 418
- C-H: CC(=O)ON1[CH]COC(F)C1 + hydrogen atom, [H]; 407
- C-H: CC(=O)ON1C[CH]OC(F)C1 + hydrogen atom, [H]; 419
- C-H: CC(=O)ON1CCO[C](F)C1 + hydrogen atom, [H]; 415

**CC(=O)ON1CCOC(O)C1**

- C-C: methyl radical, [CH3] + O=[C]ON1CCOC(O)C1; 388
- C-O: acetyl radical, C[C]=O + [O]N1CCOC(O)C1; 277
- N-O: CC([O])=O + OC1C[N]CCO1; 230
- C-O: CC(=O)ON1C[CH]OCC1 + hydroxyl radical, [OH]; 418
- C-H: [CH2]C(=O)ON1CCOC(O)C1 + hydrogen atom, [H]; 412
- C-H: CC(=O)ON1[CH]COC(O)C1 + hydrogen atom, [H]; 409
- C-H: CC(=O)ON1C[CH]OC(O)C1 + hydrogen atom, [H]; 412
- C-H: CC(=O)ON1CCO[C](O)C1 + hydrogen atom, [H]; 400
- O-H: CC(=O)ON1CCOC([O])C1 + hydrogen atom, [H]; 442
- C-H: CC(=O)ON1[CH]C(O)OCC1 + hydrogen atom, [H]; 405

**CC(=O)ON1CCOC([N+](=O)[O-])C1**

- C-C: methyl radical, [CH3] + O=[C]ON1CCOC([N+](=O)[O-])C1; 391
- C-O: acetyl radical, C[C]=O + [O]N1CCOC([N+](=O)[O-])C1; 289
- N-O: CC([O])=O + O=[N+]([O-])C1C[N]CCO1; 229
- C-H: [CH2]C(=O)ON1CCOC([N+](=O)[O-])C1 + hydrogen atom, [H]; 414
- C-H: CC(=O)ON1[CH]COC([N+](=O)[O-])C1 + hydrogen atom, [H]; 412
- C-H: CC(=O)ON1C[CH]OC([N+](=O)[O-])C1 + hydrogen atom, [H]; 413
- C-H: CC(=O)ON1[CH]C([N+](=O)[O-])OCC1 + hydrogen atom, [H]; 403
- C-N: CC(=O)ON1C[CH]OCC1 + O=[N+][O-]; 248

**CC(=O)ON1CCOC(c2ccccc2)C1**

- C-C: methyl radical, [CH3] + O=[C]ON1CCOC(c2ccccc2)C1; 385
- C-O: acetyl radical, C[C]=O + [O]N1CCOC(c2ccccc2)C1; 280
- N-O: CC([O])=O + c1ccc(C2C[N]CCO2)cc1; 227
- C-C: CC(=O)ON1C[CH]OCC1 + phenyl radical, [c]1ccccc1; 425
- C-H: [CH2]C(=O)ON1CCOC(c2ccccc2)C1 + hydrogen atom, [H]; 412
- C-H: CC(=O)ON1[CH]COC(c2ccccc2)C1 + hydrogen atom, [H]; 403
- C-H: CC(=O)ON1C[CH]OC(c2ccccc2)C1 + hydrogen atom, [H]; 413
- C-H: CC(=O)ON1CCO[C](c2ccccc2)C1 + hydrogen atom, [H]; 363
- C-H: CC(=O)ON1CCOC(c2[c]cccc2)C1 + hydrogen atom, [H]; 471
- C-H: CC(=O)ON1CCOC(c2c[c]ccc2)C1 + hydrogen atom, [H]; 471
- C-H: CC(=O)ON1CCOC(c2cc[c]cc2)C1 + hydrogen atom, [H]; 472
- C-H: CC(=O)ON1[CH]C(c2ccccc2)OCC1 + hydrogen atom, [H]; 405